**Calculated acidities of COC(=O)CNc1cccc(N(C)C)c1 (gas phase, 298.15 K, machine-learned potential, ±3 kJ/mol)**

ion formed	atom	deprotonation enthalpy (kJ/mol)
COC(=O)C[N-]c1cccc(N(C)C)c1	N	1513.7
COC(=O)[CH-]Nc1cccc(N(C)C)c1	C	1516.3